Reaction enthalpies from bond strengths (computed, isolated molecules, 298.15 K, bond dissociation enthalpies in kcal/mol, from a machine-learned potential, ±0.4 kcal/mol)

CC(C)CCBr + N (ammonia) -> CC(N)CCBr + C (methane): ΔH 4.3 kcal/mol
  broken: C-C in CC(C)CCBr 88.5, N-H in N (ammonia) 107.2
  formed: C-N in CC(N)CCBr 86.7, C-H in C (methane) 104.7